## Geometry and vibrations, calculated (gas phase, Å, at the energy minimum)

### CP(C)c1cccc(/C=C\[Si](C)(C)C)c1, C13H21PSi

Vibrational wavenumbers, cm⁻¹: 24, 32, 56, 66, 97, 117, 124, 149, 160, 165, 178, 195, 201, 212, 221, 224, 234, 250, 267, 282, 340, 388, 410, 454, 476, 527, 582, 658, 671, 679, 686, 698, 701, 705, 707, 723, 734, 780, 785, 818, 827, 858, 864, 875, 884, 893, 925, 927, 944, 966, 1000, 1012, 1014, 1101, 1126, 1183, 1188, 1245, 1287, 1288, 1295, 1298, 1315, 1327, 1342, 1402, 1440, 1455, 1458, 1459, 1464, 1467, 1468, 1471, 1476, 1479, 1480, 1504, 1608, 1634, 1645, 3026, 3026, 3028, 3028, 3030, 3090, 3104, 3105, 3109, 3111, 3113, 3114, 3116, 3122, 3126, 3129, 3134, 3172, 3179, 3180, 3199
Zero-point energy: 789.0 kJ/mol
Entropy at 298.15 K (vibrations below 60 cm^-1 counted as 60): 592.0 J/(mol K)
Rotational constants (GHz): 0.641, 0.338, 0.262

36
C13H21PSi
C -1.9209 2.2109 0.8808
P -1.8053 1.3477 2.5012
C -3.0181 0.0021 2.1898
C -0.2241 0.4448 2.2871
C 0.7810 0.6579 3.2312
C 1.9995 -0.0099 3.1314
C 2.2218 -0.8962 2.0885
C 1.2413 -1.1075 1.1121
C 1.5005 -2.0482 0.0080
C 1.1880 -1.8753 -1.2884
Si 0.5437 -0.3857 -2.2237
C 1.2632 -0.5444 -3.9426
C 1.1233 1.2319 -1.4918
C -1.3224 -0.4272 -2.3801
C 0.0224 -0.4421 1.2356
H -1.1486 2.9763 0.8195
H -1.8156 1.5315 0.0342
H -2.8920 2.7026 0.8185
H -2.9729 -0.7222 3.0016
H -2.8475 -0.5133 1.2438
H -4.0183 0.4348 2.1750
H 0.5990 1.3386 4.0526
H 2.7693 0.1570 3.8718
H 3.1652 -1.4220 2.0150
H 2.0080 -2.9623 0.3054
H 1.4522 -2.7158 -1.9290
H 2.3532 -0.5135 -3.9168
H 0.9670 -1.4859 -4.4075
H 0.9207 0.2668 -4.5869
H 0.8665 2.0490 -2.1693
H 2.2081 1.2247 -1.3740
H 0.6848 1.4470 -0.5193
H -1.8321 -0.3968 -1.4171
H -1.6710 0.4246 -2.9675
H -1.6410 -1.3364 -2.8924
H -0.7491 -0.6435 0.5033

### COCOC(=S)CC1CCC1, C8H14O2S

Vibrational wavenumbers, cm⁻¹: 31, 54, 63, 80, 122, 154, 160, 204, 226, 291, 319, 396, 427, 504, 548, 602, 680, 774, 785, 808, 890, 915, 938, 960, 977, 980, 991, 1065, 1104, 1122, 1128, 1184, 1196, 1204, 1210, 1235, 1255, 1259, 1265, 1267, 1278, 1297, 1310, 1325, 1352, 1382, 1432, 1479, 1483, 1484, 1491, 1500, 1515, 1518, 1522, 3021, 3034, 3047, 3052, 3055, 3063, 3071, 3098, 3113, 3119, 3124, 3135, 3142, 3160
Zero-point energy: 562.1 kJ/mol
Entropy at 298.15 K (vibrations below 60 cm^-1 counted as 60): 464.4 J/(mol K)
Rotational constants (GHz): 1.151, 0.628, 0.441

25
C8H14O2S
C -2.1395 2.5384 0.1300
O -3.1112 1.5051 0.0673
C -2.7320 0.4643 -0.7375
O -1.6752 -0.2526 -0.0627
C -1.1153 -1.2791 -0.6951
S -1.5558 -1.8313 -2.1694
C 0.0298 -1.8256 0.1052
C 1.2971 -1.0267 -0.1645
C 2.5503 -1.3404 0.6814
C 2.8760 0.1693 0.6654
C 1.3927 0.4355 0.3270
H -1.9039 2.9016 -0.8734
H -2.5750 3.3424 0.7135
H -1.2264 2.1887 0.6112
H -3.5779 -0.2043 -0.8694
H -2.3431 0.7911 -1.7055
H 0.1829 -2.8670 -0.1694
H -0.2175 -1.7639 1.1668
H 1.5404 -1.0800 -1.2272
H 3.2812 -2.0328 0.2705
H 2.2652 -1.6700 1.6811
H 3.5241 0.4228 -0.1718
H 3.2771 0.6122 1.5734
H 1.1564 1.2290 -0.3791
H 0.7994 0.5732 1.2320

### O=C(Cc1cccnn1)c1ccccc1, C12H10N2O

Vibrational wavenumbers, cm⁻¹: 24, 42, 61, 93, 150, 178, 232, 315, 374, 388, 409, 427, 464, 491, 556, 610, 623, 640, 702, 718, 746, 770, 794, 819, 870, 875, 949, 964, 966, 1004, 1015, 1016, 1017, 1030, 1037, 1056, 1068, 1106, 1107, 1149, 1176, 1180, 1204, 1222, 1264, 1305, 1316, 1334, 1361, 1431, 1470, 1482, 1486, 1532, 1600, 1628, 1629, 1648, 1731, 3080, 3146, 3183, 3191, 3192, 3198, 3199, 3208, 3212, 3215
Zero-point energy: 512.5 kJ/mol
Entropy at 298.15 K (vibrations below 60 cm^-1 counted as 60): 457.7 J/(mol K)
Rotational constants (GHz): 1.140, 0.395, 0.336

25
C12H10N2O
O 2.4527 0.5185 -0.8109
C 1.4011 0.7728 -0.2565
C 0.3795 1.6594 -0.9535
C -0.6471 0.8122 -1.6566
C -0.2778 -0.0418 -2.7018
C -1.2726 -0.7916 -3.2811
C -2.5632 -0.6358 -2.7742
N -2.8662 0.1852 -1.7759
N -1.8989 0.9122 -1.2133
C 1.0668 0.1957 1.0750
C 2.0511 -0.5392 1.7420
C 1.7800 -1.1049 2.9776
C 0.5200 -0.9492 3.5528
C -0.4642 -0.2256 2.8910
C -0.1934 0.3527 1.6551
H 0.9314 2.2529 -1.6800
H -0.1320 2.3188 -0.2572
H 0.7545 -0.0988 -3.0182
H -1.0765 -1.4763 -4.0927
H -3.3984 -1.1908 -3.1775
H 3.0177 -0.6523 1.2726
H 2.5446 -1.6675 3.4939
H 0.3074 -1.3944 4.5147
H -1.4436 -0.1107 3.3327
H -0.9728 0.8985 1.1418

### NC(=O)CC(=O)OCB(O)O, C4H8BNO5

Vibrational wavenumbers, cm⁻¹: 29, 44, 83, 101, 129, 176, 218, 256, 287, 322, 386, 432, 438, 507, 533, 573, 591, 643, 680, 774, 782, 794, 875, 883, 930, 985, 1028, 1060, 1109, 1120, 1186, 1258, 1285, 1290, 1358, 1416, 1422, 1456, 1464, 1470, 1634, 1757, 1802, 3077, 3078, 3135, 3140, 3610, 3644, 3751, 3859
Zero-point energy: 376.0 kJ/mol
Entropy at 298.15 K (vibrations below 60 cm^-1 counted as 60): 446.8 J/(mol K)
Rotational constants (GHz): 2.133, 0.668, 0.568

19
C4H8BNO5
N 0.5945 1.6433 -2.9437
C 0.3032 0.9757 -1.8069
O -0.4548 0.0213 -1.7947
C 1.0031 1.4947 -0.5622
C 0.4062 0.8396 0.6566
O -0.4624 1.3307 1.3297
O 0.9415 -0.3635 0.8540
C 0.2980 -1.1602 1.8786
B -1.0825 -1.7780 1.3944
O -1.5968 -1.6396 0.1572
O -1.7400 -2.5291 2.3234
H 1.1849 2.4516 -2.9467
H 0.1557 1.3471 -3.7962
H 0.8755 2.5720 -0.4843
H 2.0638 1.2590 -0.6397
H 0.1628 -0.5573 2.7752
H 1.0142 -1.9473 2.1034
H -1.1101 -1.0764 -0.4644
H -2.5570 -2.8836 1.9663

### CN(c1ccon1)[C@@H]1CCCC[C@@H]1SC1CCCCC1, C16H26N2OS

Vibrational wavenumbers, cm⁻¹: 16, 26, 54, 64, 76, 87, 114, 132, 146, 168, 173, 210, 226, 240, 257, 294, 301, 324, 328, 364, 375, 399, 434, 436, 442, 507, 519, 561, 571, 578, 679, 710, 742, 761, 764, 791, 798, 842, 858, 868, 879, 881, 903, 908, 909, 924, 926, 938, 958, 970, 999, 1027, 1045, 1051, 1058, 1071, 1088, 1092, 1093, 1114, 1123, 1139, 1144, 1151, 1153, 1173, 1180, 1208, 1226, 1232, 1257, 1271, 1288, 1295, 1298, 1301, 1303, 1333, 1338, 1343, 1356, 1364, 1370, 1373, 1378, 1380, 1382, 1386, 1387, 1393, 1427, 1462, 1462, 1484, 1490, 1492, 1493, 1496, 1498, 1499, 1509, 1510, 1519, 1522, 1554, 1633, 3016, 3016, 3018, 3019, 3023, 3024, 3026, 3029, 3035, 3037, 3043, 3047, 3073, 3075, 3076, 3076, 3077, 3078, 3081, 3085, 3090, 3092, 3101, 3164, 3264, 3293
Zero-point energy: 1068.3 kJ/mol
Entropy at 298.15 K (vibrations below 60 cm^-1 counted as 60): 598.7 J/(mol K)
Rotational constants (GHz): 0.386, 0.223, 0.174

46
C16H26N2OS
C 2.7438 1.8030 -0.9878
N 1.3498 2.2033 -0.9561
C 0.6657 2.1662 -2.1363
C 1.2229 2.0099 -3.4456
C 0.1425 2.0879 -4.2517
O -0.9781 2.2657 -3.5478
N -0.6465 2.3071 -2.1833
C 0.5527 2.2000 0.2643
C 1.3363 2.6010 1.5044
C 0.3512 3.0125 2.6107
C -0.9620 2.2197 2.5314
C -0.7027 0.8198 1.9854
C -0.2197 0.8817 0.5282
S 0.8443 -0.5294 0.1010
C -0.2595 -1.9248 0.4543
C -1.4787 -1.9542 -0.4608
C -2.3347 -3.1899 -0.1918
C -1.5165 -4.4677 -0.3385
C -0.2947 -4.4358 0.5728
C 0.5623 -3.2022 0.3023
H 3.1612 1.8711 0.0108
H 3.3080 2.4769 -1.6337
H 2.8729 0.7776 -1.3424
H 2.2481 1.8637 -3.7275
H 0.0235 2.0331 -5.3196
H -0.2139 2.9615 0.0963
H 2.0114 3.4253 1.2741
H 1.9463 1.7599 1.8401
H 0.1388 4.0796 2.5333
H 0.8205 2.8538 3.5823
H -1.4264 2.1631 3.5156
H -1.6743 2.7325 1.8818
H 0.0600 0.3311 2.5979
H -1.6031 0.2076 2.0494
H -1.0712 0.8690 -0.1509
H -0.5855 -1.8459 1.4954
H -2.0744 -1.0493 -0.3332
H -1.1294 -1.9611 -1.4971
H -3.1881 -3.2021 -0.8712
H -2.7395 -3.1365 0.8237
H -1.1855 -4.5637 -1.3770
H -2.1320 -5.3411 -0.1184
H 0.3044 -5.3379 0.4412
H -0.6243 -4.4229 1.6160
H 0.9548 -3.2473 -0.7184
H 1.4195 -3.1720 0.9765